Computed tautomers (isolated molecules, 298.15 K, ±1.2 kJ/mol)

tautomer A: tautomer B, ΔH (A to B) (kJ/mol), ΔG (A to B) (kJ/mol), B at equilibrium (%)
O=C(CF)CF: OC(=CF)CF, 30, 31, <1